**Computed electron affinities of radicals (isolated molecules, 298.15 K, ±2 kJ/mol)**

radical	anion	electron affinity (kJ/mol)
CC(C)(C)[C]1CC(S)OC1=O	CC(C)(C)[C-]1CC(S)OC1=O	192
CC(C)(C)C1CC([S])OC1=O	CC(C)(C)C1CC([S-])OC1=O	272
[CH2]S(=O)(=O)c1ccc2ccc(CN)nc2c1	[CH2-]S(=O)(=O)c1ccc2ccc(CN)nc2c1	247
CS(=O)(=O)c1ccc2ccc(C[NH])nc2c1	CS(=O)(=O)c1ccc2ccc(C[NH-])nc2c1	163
[C]#CCc1c[nH]c(=O)nc1N	[C-]#CCc1c[nH]c(=O)nc1N	359
C#CCC1=C[N]C(=O)N=C1N	C#CCc1c[n-]c(=O)nc1N	300
C#CCc1c[nH]c(=O)nc1[NH]	C#CCc1c[nH]c(=O)nc1[NH-]	318
[O]C(=CC(=O)CBr)CF	O=C(C=C([O-])CF)CBr	329
[C]#CCNC(=O)c1cccc(CO)c1	[C-]#CCNC(=O)c1cccc(CO)c1	334
C#CC[N]C(=O)c1cccc(CO)c1	C#CC[N-]C(=O)c1cccc(CO)c1	318
C#CCNC(=O)c1cccc(C[O])c1	C#CCNC(=O)c1cccc(C[O-])c1	240
CCc1cccc2c1[N]C(C=O)=C2	CCc1cccc2cc(C=O)[n-]c12	287
[O]C(=O)CC1CO1	O=C([O-])CC1CO1	351
O=C(O)[CH]C1CO1	O=C(O)[CH-]C1CO1	203